Deprotonation enthalpies, computed (isolated molecules, 298.15 K, ±0.02 eV)

CCc1ccnc(S)c1:

| ion formed | atom | deprotonation enthalpy (eV) |
| --- | --- | --- |
| CCc1ccnc([S-])c1 | S | 14.776 |

COc1cc(O)ccn1:

| ion formed | atom | deprotonation enthalpy (eV) |
| --- | --- | --- |
| COc1cc([O-])ccn1 | O | 14.757 |

COc1cc(S)ccn1:

| ion formed | atom | deprotonation enthalpy (eV) |
| --- | --- | --- |
| COc1cc([S-])ccn1 | S | 14.444 |

COc1ccnc(S)c1:

| ion formed | atom | deprotonation enthalpy (eV) |
| --- | --- | --- |
| COc1ccnc([S-])c1 | S | 14.740 |